## Tautomeric equilibria (computed, gas phase, 298.15 K, ±0.013 eV)

| tautomer A | tautomer B | ΔH (A to B) (eV) | ΔG (A to B) (eV) |
| --- | --- | --- | --- |
| COC(=O)C#CO | COC(=O)C=C=O | -1.648 | -1.616 |
| COC#CO | COC=C=O | -1.333 | -1.308 |
| CP(C)C#CO | CP(C)C=C=O | -1.364 | -1.332 |
| CS(=O)C#CO | CS(=O)C=C=O | -1.555 | -1.518 |
| CSC#CO | CSC=C=O | -1.364 | -1.344 |
| C[Si](C)(C)C#CO | C[Si](C)(C)C=C=O | -1.319 | -1.263 |
| NC#CO | NC=C=O | -1.191 | -1.188 |
| O=C(O)C#CO | O=C=CC(=O)O | -1.658 | -1.622 |
| OC#CC(F)F | O=C=CC(F)F | -1.487 | -1.448 |
| OC#CC1CC1 | O=C=CC1CC1 | -1.298 | -1.270 |